# Calculated tautomeric equilibria (gas phase, 298.15 K, from a machine-learned potential, ±0.018 eV)

| tautomer A | tautomer B | ΔH (A to B) (eV) | ΔG (A to B) (eV) | B at equilibrium (%) |
| --- | --- | --- | --- | --- |
| C=C(O)CCC(C)OC | COC(C)CCC(C)=O | -0.519 | -0.554 | >99 |
| COC(C)CC=C(C)O | COC(C)CCC(C)=O | -0.330 | -0.377 | >99 |